# Effects of one substituent (computed, gas phase, 298.15 K, ±0.6 kcal/mol)

## Bond dissociation enthalpy

| substituent | molecule | product | bond dissociation enthalpy (kcal/mol) |
| --- | --- | --- | --- |
| tert-butyl | CC(=O)c1nc2ccc(C(C)(C)C)cc2[nH]1 | CC(=O)c1nc2ccc(C(C)(C)C)[c]c2[nH]1 + [H] | 112.6 |
| methylthio | CSc1ccc2nc(C(C)=O)[nH]c2c1 | CSc1[c]c2[nH]c(C(C)=O)nc2cc1 + [H] | 112.6 |
| dimethylamino | CC(=O)c1nc2ccc(N(C)C)cc2[nH]1 | CC(=O)c1nc2ccc(N(C)C)[c]c2[nH]1 + [H] | 112.9 |
| isopropyl | CC(=O)c1nc2ccc(C(C)C)cc2[nH]1 | CC(=O)c1nc2ccc(C(C)C)[c]c2[nH]1 + [H] | 113.5 |
| methyl | CC(=O)c1nc2ccc(C)cc2[nH]1 | CC(=O)c1nc2ccc(C)[c]c2[nH]1 + [H] | 113.7 |
| vinyl | C=Cc1ccc2nc(C(C)=O)[nH]c2c1 | C=Cc1[c]c2[nH]c(C(C)=O)nc2cc1 + [H] | 113.8 |
| H | CC(=O)c1nc2ccccc2[nH]1 | CC(=O)c1nc2ccc[c]c2[nH]1 + [H] | 113.9 |
| phenyl | CC(=O)c1nc2ccc(-c3ccccc3)cc2[nH]1 | CC(=O)c1nc2ccc(-c3ccccc3)[c]c2[nH]1 + [H] | 113.9 |
| hydroxymethyl | CC(=O)c1nc2ccc(CO)cc2[nH]1 | CC(=O)c1nc2ccc(CO)[c]c2[nH]1 + [H] | 113.9 |
| acetamido | CC(=O)Nc1ccc2nc(C(C)=O)[nH]c2c1 | CC(=O)Nc1[c]c2[nH]c(C(C)=O)nc2cc1 + [H] | 114.3 |
| amino | CC(=O)c1nc2ccc(N)cc2[nH]1 | CC(=O)c1nc2ccc(N)[c]c2[nH]1 + [H] | 114.7 |
| formyl | CC(=O)c1nc2ccc(C=O)cc2[nH]1 | CC(=O)c1nc2ccc(C=O)[c]c2[nH]1 + [H] | 114.7 |
| carboxy | CC(=O)c1nc2ccc(C(=O)O)cc2[nH]1 | CC(=O)c1nc2ccc(C(=O)O)[c]c2[nH]1 + [H] | 115.0 |
| bromo | CC(=O)c1nc2ccc(Br)cc2[nH]1 | CC(=O)c1nc2ccc(Br)[c]c2[nH]1 + [H] | 115.1 |
| ethynyl | C#Cc1ccc2nc(C(C)=O)[nH]c2c1 | C#Cc1[c]c2[nH]c(C(C)=O)nc2cc1 + [H] | 115.2 |
| chloro | CC(=O)c1nc2ccc(Cl)cc2[nH]1 | CC(=O)c1nc2ccc(Cl)[c]c2[nH]1 + [H] | 115.6 |
| cyano | CC(=O)c1nc2ccc(C#N)cc2[nH]1 | CC(=O)c1nc2ccc(C#N)[c]c2[nH]1 + [H] | 115.6 |
| methylsulfonyl | CC(=O)c1nc2ccc(S(C)(=O)=O)cc2[nH]1 | CC(=O)c1nc2ccc(S(C)(=O)=O)[c]c2[nH]1 + [H] | 115.8 |
| fluoro | CC(=O)c1nc2ccc(F)cc2[nH]1 | CC(=O)c1nc2ccc(F)[c]c2[nH]1 + [H] | 116.5 |
| nitro | CC(=O)c1nc2ccc([N+](=O)[O-])cc2[nH]1 | CC(=O)c1nc2ccc([N+](=O)[O-])[c]c2[nH]1 + [H] | 116.6 |

| substituent | molecule | product | bond dissociation enthalpy (kcal/mol) |
| --- | --- | --- | --- |
| carbamoyl | NC(=O)c1cccc(CCBr)c1 | NC(=O)c1[c]c(CCBr)ccc1 + [H] | 111.0 |
| dimethylamino | CN(C)c1cccc(CCBr)c1 | CN(C)c1[c]c(CCBr)ccc1 + [H] | 111.3 |
| tert-butyl | CC(C)(C)c1cccc(CCBr)c1 | CC(C)(C)c1[c]c(CCBr)ccc1 + [H] | 111.3 |
| acetyl | CC(=O)c1cccc(CCBr)c1 | CC(=O)c1[c]c(CCBr)ccc1 + [H] | 112.0 |
| cyclopropyl | BrCCc1cccc(C2CC2)c1 | BrCCc1[c]c(C2CC2)ccc1 + [H] | 112.1 |
| methylthio | CSc1cccc(CCBr)c1 | CSc1[c]c(CCBr)ccc1 + [H] | 112.2 |
| methyl | Cc1cccc(CCBr)c1 | Cc1[c]c(CCBr)ccc1 + [H] | 112.5 |
| methoxy | COc1cccc(CCBr)c1 | COc1[c]c(CCBr)ccc1 + [H] | 112.7 |
| H | BrCCc1ccccc1 | BrCCc1[c]cccc1 + [H] | 112.7 |
| acetamido | CC(=O)Nc1cccc(CCBr)c1 | CC(=O)Nc1[c]c(CCBr)ccc1 + [H] | 112.8 |
| benzyl | BrCCc1cccc(Cc2ccccc2)c1 | BrCCc1[c]c(Cc2ccccc2)ccc1 + [H] | 112.9 |
| hydroxymethyl | OCc1cccc(CCBr)c1 | OCc1[c]c(CCBr)ccc1 + [H] | 113.2 |
| amino | Nc1cccc(CCBr)c1 | Nc1[c]c(CCBr)ccc1 + [H] | 113.3 |
| formyl | O=Cc1cccc(CCBr)c1 | O=Cc1[c]c(CCBr)ccc1 + [H] | 113.4 |
| acetoxy | CC(=O)Oc1cccc(CCBr)c1 | CC(=O)Oc1[c]c(CCBr)ccc1 + [H] | 113.5 |
| carboxy | O=C(O)c1cccc(CCBr)c1 | O=C(O)c1[c]c(CCBr)ccc1 + [H] | 113.7 |
| bromo | BrCCc1cccc(Br)c1 | BrCCc1[c]c(Br)ccc1 + [H] | 114.0 |
| trifluoromethyl | FC(F)(F)c1cccc(CCBr)c1 | FC(F)(F)c1[c]c(CCBr)ccc1 + [H] | 114.2 |
| cyano | N#Cc1cccc(CCBr)c1 | N#Cc1[c]c(CCBr)ccc1 + [H] | 114.5 |
| fluoro | Fc1cccc(CCBr)c1 | Fc1[c]c(CCBr)ccc1 + [H] | 115.3 |

## Hydrolysis of the C(=O)-O bond with O

| substituent | molecule | product | reaction enthalpy (kcal/mol) |
| --- | --- | --- | --- |
| dimethylamino | CC(=O)NCOC(=O)CN(C)C | CC(=O)NCO + CN(C)CC(=O)O | 0.8 |
| aminomethyl | CC(=O)NCOC(=O)CCN | CC(=O)NCO + NCCC(=O)O | 2.4 |
| carbamoyl | CC(=O)NCOC(=O)CC(N)=O | CC(=O)NCO + NC(=O)CC(=O)O | 2.4 |
| hydroxymethyl | CC(=O)NCOC(=O)CCO | CC(=O)NCO + O=C(O)CCO | 2.5 |
| H | CC(=O)NCOC(C)=O | CC(=O)NCO + CC(=O)O | 2.5 |
| methyl | CCC(=O)OCNC(C)=O | CC(=O)NCO + CCC(=O)O | 2.5 |
| oxiranyl | CC(=O)NCOC(=O)CC1CO1 | CC(=O)NCO + O=C(O)CC1CO1 | 2.6 |
| hydroxy | CC(=O)NCOC(=O)CO | CC(=O)NCO + O=C(O)CO | 2.6 |
| methoxy | COCC(=O)OCNC(C)=O | CC(=O)NCO + COCC(=O)O | 2.6 |
| cyclopropyl | CC(=O)NCOC(=O)CC1CC1 | CC(=O)NCO + O=C(O)CC1CC1 | 2.7 |
| vinyl | C=CCC(=O)OCNC(C)=O | C=CCC(=O)O + CC(=O)NCO | 2.7 |
| methylthio | CSCC(=O)OCNC(C)=O | CC(=O)NCO + CSCC(=O)O | 2.9 |
| chloro | CC(=O)NCOC(=O)CCl | CC(=O)NCO + O=C(O)CCl | 2.9 |
| nitro | CC(=O)NCOC(=O)C[N+](=O)[O-] | CC(=O)NCO + O=C(O)C[N+](=O)[O-] | 2.9 |
| tert-butyl | CC(=O)NCOC(=O)CC(C)(C)C | CC(=O)NCO + CC(C)(C)CC(=O)O | 3.2 |
| mercapto | CC(=O)NCOC(=O)CS | CC(=O)NCO + O=C(O)CS | 3.4 |
| carboxy | CC(=O)NCOC(=O)CC(=O)O | CC(=O)NCO + O=C(O)CC(=O)O | 3.6 |
| phenyl | CC(=O)NCOC(=O)Cc1ccccc1 | CC(=O)NCO + O=C(O)Cc1ccccc1 | 4.4 |
| dimethylphosphoryl | CC(=O)NCOC(=O)CP(C)(C)=O | CC(=O)NCO + CP(C)(=O)CC(=O)O | 4.7 |
| benzyl | CC(=O)NCOC(=O)CCc1ccccc1 | CC(=O)NCO + O=C(O)CCc1ccccc1 | 4.9 |